# Geometry, computed (gas phase, Å, at the energy minimum)

## COC#Cc1nnns1, C4H3N3OS

Rotational constants (GHz): 5.025, 0.620, 0.554

12
COC#Cc1nnns1 C4H3N3OS
O 0.2838 1.7662 1.3985
H 2.3266 1.4599 1.1692
H 1.7911 3.0982 1.6387
N -1.0234 -3.0018 -2.0445
C -0.9742 -1.3470 -0.5941
H 1.5708 2.5335 -0.0418
N -2.1631 -3.2161 -1.5071
N -0.3165 -1.9567 -1.5612
C 1.5917 2.2431 1.0050
C -0.4933 -0.2236 0.1071
C -0.1158 0.7374 0.7313
S -2.4777 -2.0930 -0.3009

## N[SiH2]Cc1cccs1, C5H9NSSi

Rotational constants (GHz): 2.811, 0.943, 0.832

17
N[SiH2]Cc1cccs1 C5H9NSSi
C 0.8780 -0.0041 -0.1900
H -2.9249 0.2447 1.6044
H 1.0827 0.1054 1.9177
H -1.0275 2.0636 2.7109
C 0.9455 -0.6824 -2.5799
H 1.0421 -0.6882 -3.6520
H -1.9406 -0.4578 0.4721
N -1.9773 0.1401 1.2828
H -1.1018 2.5291 0.3625
Si -0.8900 1.4616 1.3693
C 0.8331 0.7701 1.0895
H 0.5583 -2.7455 -2.0907
C 0.6556 -1.3427 -0.3768
C 0.6975 -1.7327 -1.7456
S 1.1282 0.7801 -1.7041
H 0.4773 -2.0220 0.4436
H 1.5638 1.5805 1.0863